Vibrations (computed, isolated molecules, harmonic)

CO/C(C[Si](C)(C)C)=N\CS(C)(=O)=O, C8H19NO3SSi

Frequencies (harmonic, cm-1): 30, 37, 60, 70, 86, 109, 122, 156, 163, 169, 180, 197, 204, 207, 215, 224, 231, 244, 288, 311, 337, 363, 384, 458, 493, 521, 578, 626, 664, 684, 690, 703, 711, 719, 724, 789, 795, 816, 829, 875, 878, 880, 948, 974, 999, 1064, 1121, 1142, 1166, 1179, 1180, 1212, 1240, 1288, 1290, 1296, 1300, 1318, 1347, 1368, 1454, 1456, 1458, 1461, 1463, 1468, 1470, 1474, 1475, 1482, 1489, 1512, 1517, 1698, 3023, 3026, 3028, 3048, 3056, 3062, 3070, 3104, 3109, 3110, 3111, 3114, 3120, 3127, 3128, 3134, 3164, 3170, 3177
Zero-point energy: 170.1 kcal/mol
Entropy at 298.15 K (vibrations below 60 cm^-1 counted as 60): 585.2 J/(mol K)
Rotational constants (GHz): 0.842, 0.358, 0.305

CO/C(CS(C)(=O)=O)=N/CC(C)(C)C, C9H19NO3S

Frequencies (harmonic, cm-1): 19, 45, 52, 80, 97, 109, 185, 188, 201, 218, 218, 227, 262, 270, 279, 295, 315, 340, 359, 361, 401, 409, 447, 475, 498, 508, 590, 692, 724, 772, 812, 851, 904, 937, 948, 955, 957, 965, 978, 984, 1052, 1059, 1076, 1105, 1160, 1181, 1186, 1225, 1228, 1254, 1269, 1298, 1318, 1335, 1358, 1378, 1393, 1401, 1404, 1429, 1450, 1456, 1461, 1477, 1481, 1484, 1489, 1493, 1496, 1509, 1511, 1513, 1527, 1745, 3008, 3022, 3025, 3030, 3055, 3066, 3068, 3090, 3095, 3099, 3104, 3106, 3114, 3119, 3134, 3156, 3170, 3171, 3184
Zero-point energy: 177.2 kcal/mol
Entropy at 298.15 K (vibrations below 60 cm^-1 counted as 60): 544.9 J/(mol K)
Rotational constants (GHz): 0.843, 0.413, 0.324

CO/C(CS(C)(=O)=O)=N\CC(C)(C)C, C9H19NO3S

Frequencies (harmonic, cm-1): 28, 39, 47, 78, 116, 125, 140, 177, 201, 214, 228, 238, 249, 264, 271, 281, 323, 338, 349, 379, 391, 407, 455, 461, 504, 529, 603, 675, 725, 778, 805, 839, 908, 920, 946, 953, 954, 961, 980, 987, 1046, 1069, 1080, 1123, 1136, 1182, 1192, 1212, 1217, 1254, 1261, 1300, 1326, 1335, 1356, 1377, 1384, 1396, 1401, 1426, 1446, 1455, 1462, 1470, 1484, 1486, 1493, 1496, 1510, 1512, 1514, 1527, 1528, 1721, 2998, 3022, 3023, 3028, 3041, 3045, 3065, 3094, 3096, 3097, 3098, 3104, 3112, 3118, 3137, 3162, 3170, 3172, 3183
Zero-point energy: 177.0 kcal/mol
Entropy at 298.15 K (vibrations below 60 cm^-1 counted as 60): 546.2 J/(mol K)
Rotational constants (GHz): 1.024, 0.331, 0.284

C=CC(=N)CCC, C6H11N

Frequencies (harmonic, cm-1): 91, 111, 146, 158, 251, 296, 363, 418, 533, 543, 662, 770, 832, 879, 923, 944, 948, 999, 1031, 1071, 1130, 1139, 1156, 1272, 1298, 1308, 1336, 1374, 1420, 1433, 1463, 1476, 1504, 1509, 1518, 1645, 1688, 3022, 3032, 3037, 3054, 3076, 3111, 3120, 3158, 3184, 3247, 3466
Zero-point energy: 100.3 kcal/mol
Entropy at 298.15 K (vibrations below 60 cm^-1 counted as 60): 368.9 J/(mol K)
Rotational constants (GHz): 4.753, 1.469, 1.146